## Proton affinities, computed (isolated molecules, 298.15 K, from a machine-learned potential, ±2 kJ/mol)

### O=P(O)(O)OCCC1CC1

ion formed: atom; proton affinity (kJ/mol)
OP(O)(=[OH+])OCCC1CC1: O; 879
O=P(O)(O)[OH+]CCC1CC1: O; 782
O=P(O)([OH2+])OCCC1CC1: O; 726

### CN(C)C1CC(C#N)CCC1=O

C[NH+](C)C1CC(C#N)CCC1=O: N; 952
CN(C)C1CC(C#[NH+])CCC1=O: N; 803

### CC#CC(=O)CC(=O)C(=O)O

CC#CC(=[OH+])CC(=O)C(=O)O: O; 845

### O=CN(CS)Cc1ccco1

[OH+]=CN(CS)Cc1ccco1: O; 882
O=CN(C[SH2+])Cc1ccco1: S; 826

### CC(COC(F)(F)F)N(c1ccnnc1)c1nscc1Cl

CC(COC(F)(F)F)N(c1cc[nH+]nc1)c1nscc1Cl: N; 992
CC(COC(F)(F)F)N(c1ccn[nH+]c1)c1nscc1Cl: N; 969
CC(COC(F)(F)F)N(c1ccnnc1)c1[nH+]scc1Cl: N; 890
CC(COC(F)(F)F)[NH+](c1ccnnc1)c1nscc1Cl: N; 865

### C=Cc1cnc(C)nc1

C=Cc1cnc(C)[nH+]c1: N; 921

### CC(C)O (2-propanol)

CC(C)[OH2+]: O; 795

### CC(=O)NCO

CC(=[OH+])NCO: O; 878